Computed positions (Å), relaxed molecules. Atoms in the order of the SMILES, hydrogens last

C1: at (-1.457, 0.834, 2.333)
C2: at (-0.251, 0.476, 1.895)
C3: at (0.274, 0.724, 0.534)
C4: at (-0.624, 1.051, -0.613)
C5: at (0.023, -0.314, -0.550)
C6: at (1.103, -0.637, -1.486)
C7: at (1.368, -1.830, -2.013)
Cl8: at (0.440, -3.247, -1.669)
H9: at (-1.777, 0.593, 3.336)
H10: at (-2.153, 1.377, 1.708)
H11: at (0.416, -0.056, 2.564)
H12: at (1.263, 1.163, 0.500)
H13: at (-1.687, 1.092, -0.436)
H14: at (-0.257, 1.739, -1.359)
H15: at (-0.624, -1.131, -0.267)
H16: at (1.760, 0.174, -1.783)
H17: at (2.182, -2.008, -2.697)

Bonds of each atom but hydrogen, with their lengths:
C1: C2 1.332, H9 1.080, H10 1.082
C2: C1 1.332, C3 1.480, H11 1.084
C3: C2 1.480, C4 1.493, C5 1.522, H12 1.083
C4: C3 1.493, C5 1.512, H13 1.078, H14 1.079
C5: C3 1.522, C4 1.512, C6 1.465, H15 1.080
C6: C5 1.465, C7 1.331, H16 1.085
C7: C6 1.331, Cl8 1.728, H17 1.078
Cl8: C7 1.728

Double bonds: C1=C2, C6=C7

SMILES: C=C[C@@H]1C[C@H]1/C=C\Cl

C1: at (4.272, -0.596, 1.710)
C2: at (2.929, -0.521, 1.145)
C3: at (1.816, -0.463, 0.675)
C4: at (0.504, -0.354, 0.130)
C5: at (-0.155, -1.386, -0.409)
C6: at (-1.537, -1.310, -0.994)
C7: at (-2.152, 0.013, -0.934)
C8: at (-2.653, 1.109, -0.881)
C9: at (-3.271, 2.430, -0.820)
H10: at (4.232, -0.605, 2.798)
H11: at (4.780, -1.500, 1.382)
H12: at (4.869, 0.261, 1.401)
H13: at (0.029, 0.620, 0.160)
H14: at (0.318, -2.359, -0.440)
H15: at (-2.179, -2.029, -0.478)
H16: at (-1.499, -1.644, -2.035)
H17: at (-3.123, 2.969, -1.754)
H18: at (-4.342, 2.346, -0.643)
H19: at (-2.841, 3.022, -0.014)

Bonds of each atom but hydrogen, with their lengths:
C1: C2 1.459, H10 1.089, H11 1.088, H12 1.089
C2: C1 1.459, C3 1.210
C3: C2 1.210, C4 1.425
C4: C3 1.425, C5 1.338, H13 1.084
C5: C4 1.338, C6 1.503, H14 1.082
C6: C5 1.503, C7 1.460, H15 1.093, H16 1.094
C7: C6 1.460, C8 1.206
C8: C7 1.206, C9 1.460
C9: C8 1.460, H17 1.088, H18 1.089, H19 1.089

Double bond: C4=C5
Triple bonds: C2#C3, C7#C8

SMILES: CC#C/C=C/CC#CC

O1: at (0.828, 2.907, -4.876)
C2: at (0.760, 2.658, -3.691)
C3: at (1.997, 2.533, -2.886)
C4: at (2.085, 2.283, -1.572)
C5: at (0.934, 2.096, -0.655)
O6: at (-0.233, 2.256, -0.918)
O7: at (1.383, 1.724, 0.556)
C8: at (0.359, 1.470, 1.542)
C9: at (-0.199, 0.084, 1.396)
C10: at (0.533, -1.009, 1.860)
C11: at (0.039, -2.296, 1.722)
C12: at (-1.202, -2.493, 1.120)
C13: at (-1.712, -3.896, 0.969)
F14: at (-0.997, -4.584, 0.069)
F15: at (-2.986, -3.934, 0.573)
F16: at (-1.632, -4.575, 2.121)
C17: at (-1.941, -1.414, 0.655)
C18: at (-1.435, -0.126, 0.793)
H19: at (-0.198, 2.515, -3.183)
H20: at (2.908, 2.654, -3.460)
H21: at (3.057, 2.193, -1.108)
H22: at (-0.421, 2.220, 1.445)
H23: at (0.872, 1.586, 2.493)
H24: at (1.493, -0.851, 2.334)
H25: at (0.602, -3.143, 2.088)
H26: at (-2.902, -1.577, 0.190)
H27: at (-1.994, 0.720, 0.419)

Bonds of each atom but hydrogen, with their lengths:
O1: C2 1.213
C2: O1 1.213, C3 1.481, H19 1.094
C3: C2 1.481, C4 1.340, H20 1.084
C4: C3 1.340, C5 1.483, H21 1.081
C5: C4 1.483, O6 1.207, O7 1.344
O6: C5 1.207
O7: C5 1.344, C8 1.444
C8: O7 1.444, C9 1.501, H22 1.086, H23 1.087
C9: C8 1.501, C10 1.395, C18 1.391
C10: C9 1.395, C11 1.385, H24 1.082
C11: C10 1.385, C12 1.393, H25 1.081
C12: C11 1.393, C13 1.500, C17 1.388
C13: C12 1.500, F14 1.340, F15 1.335, F16 1.340
F14: C13 1.340
F15: C13 1.335
F16: C13 1.340
C17: C12 1.388, C18 1.391, H26 1.080
C18: C9 1.391, C17 1.391, H27 1.081

Double bonds: O1=C2, C3=C4, C5=O6
Aromatic bonds: C9:C10, C9:C18, C10:C11, C11:C12, C12:C17, C17:C18

SMILES: O=C/C=C\C(=O)OCc1ccc(C(F)(F)F)cc1